# Computed conformers of CC(C)(C)[C@@H]1CCC[C@H]2CCN[C@H]21 (isolated molecules, atoms numbered as in the SMILES, hydrogens last, ±0.4 kJ/mol)

conformer: shape | ΔE (kJ/mol)
1: C1-C2-C5-C6 -37°; C2 on C5 equatorial; C10 on C9 axial; N12 on C13 equatorial | 0.0
2: C1-C2-C5-C6 -157°; C2 on C5 axial; C10 on C9 equatorial; N12 on C13 axial | 4.5
3: C1-C2-C5-C6 -68° | 5.3
4: C1-C2-C5-C6 80° | 10.6
5: C1-C2-C5-C6 -39° | 11.1